Isomers (computed, isolated molecules, 298.15 K, ±0.9 kJ/mol):

C16H15N:

isomer: ΔH relative to the lowest isomer listed (kJ/mol)
C(=C/[C@H]1CCc2ccccc21)/c1ccccn1: 8
C(=C\[C@H]1CCc2ccccc21)/c1ccccn1: 0

C10H14O2:

C#C[C@H]1C[C@H](C(C)(C)C)OC1=O: 1
C#C[C@H]1C[C@@H](C(C)(C)C)OC1=O: 0

C3H5NOS2:

O=C1N[C@H](S)[C@@H]1S: 0
O=C1N[C@H](S)[C@H]1S: 0

C14H16O2:

C=C(CO/C=C\C(C)=O)c1ccc(C)cc1: 5
C=C(CO/C=C/C(C)=O)c1ccc(C)cc1: 0

C5H9NO2S2:

C[S@@](=O)C[C@H](C#N)[S@](C)=O: 2
C[S@](=O)C[C@@H](C#N)[S@](C)=O: 1
C[S@@](=O)C[C@@H](C#N)[S@](C)=O: 0
C[S@](=O)C[C@H](C#N)[S@](C)=O: 0

C8H14F2O:

CO[C@H]1CC[C@H](C)[C@@H]1C(F)F: 8
CO[C@H]1CC[C@@H](C)[C@H]1C(F)F: 7
CO[C@H]1CC[C@H](C)[C@H]1C(F)F: 1
CO[C@H]1CC[C@@H](C)[C@@H]1C(F)F: 0

C13H21NO2S2:

C=C[C@H]1C[C@]2(OC)CS[C@H](NC(C)=O)[C@@H]2CCS1: 16
C=C[C@H]1C[C@]2(OC)CS[C@@H](NC(C)=O)[C@@H]2CCS1: 9
C=C[C@H]1C[C@]2(OC)CS[C@H](NC(C)=O)[C@H]2CCS1: 5
C=C[C@H]1C[C@]2(OC)CS[C@@H](NC(C)=O)[C@H]2CCS1: 0

C12H11N:

C#CC/C=C\C=C/c1ccncc1: 19
C#CC/C=C/C=C\c1ccncc1: 9
C#CC/C=C\C=C\c1ccncc1: 9
C#CC/C=C/C=C/c1ccncc1: 0